## Enthalpies of homolysis (calculated, gas phase, 298.15 K, ±0.02 eV)

### C=Cc1cccc(C(=C)C)c1

bond: radicals formed; enthalpy of homolysis (eV)
C-C: [CH]=C + C=C(C)c1c[c]ccc1; 5.018
C-C: C=Cc1c[c]ccc1 + C=[C]C; 4.881
C-C: C=[C]c1cccc(C=C)c1 + [CH3]; 4.050
C-H: [CH]=Cc1cccc(C(=C)C)c1 + [H]; 4.855
C-H: C=[C]c1cccc(C(=C)C)c1 + [H]; 4.478
C-H: C=Cc1[c]ccc(C(=C)C)c1 + [H]; 4.877
C-H: C=Cc1c[c]cc(C(=C)C)c1 + [H]; 4.879
C-H: C=Cc1cc[c]c(C(=C)C)c1 + [H]; 4.855
C-H: [CH]=C(C)c1cccc(C=C)c1 + [H]; 4.837
C-H: [CH2]C(=C)c1cccc(C=C)c1 + [H]; 3.824
C-H: C=Cc1[c]c(C(=C)C)ccc1 + [H]; 4.828

### C=Cc1cccc(C(C)(C)C)c1

C-C: [CH]=C + CC(C)(C)c1c[c]ccc1; 5.014
C-C: C=Cc1c[c]ccc1 + C[C](C)C; 4.261
C-C: C=Cc1cccc([C](C)C)c1 + [CH3]; 3.291
C-H: [CH]=Cc1cccc(C(C)(C)C)c1 + [H]; 4.851
C-H: C=[C]c1cccc(C(C)(C)C)c1 + [H]; 4.474
C-H: C=Cc1[c]ccc(C(C)(C)C)c1 + [H]; 4.876
C-H: C=Cc1c[c]cc(C(C)(C)C)c1 + [H]; 4.869
C-H: C=Cc1cc[c]c(C(C)(C)C)c1 + [H]; 4.841
C-H: [CH2]C(C)(C)c1cccc(C=C)c1 + [H]; 4.424
C-H: C=Cc1[c]c(C(C)(C)C)ccc1 + [H]; 4.808

### C=Cc1cccc(C2CC2)c1

C-C: [CH]=C + [c]1cccc(C2CC2)c1; 5.017
C-C: C=Cc1c[c]ccc1 + [CH]1CC1; 4.879
C-H: [CH]=Cc1cccc(C2CC2)c1 + [H]; 4.808
C-H: C=[C]c1cccc(C2CC2)c1 + [H]; 4.476
C-H: C=Cc1[c]ccc(C2CC2)c1 + [H]; 4.881
C-H: C=Cc1c[c]cc(C2CC2)c1 + [H]; 4.875
C-H: C=Cc1cc[c]c(C2CC2)c1 + [H]; 4.875
C-H: C=Cc1cccc([C]2CC2)c1 + [H]; 4.231
C-H: C=Cc1cccc(C2[CH]C2)c1 + [H]; 4.691
C-H: C=Cc1[c]c(C2CC2)ccc1 + [H]; 4.872

### C=Cc1cccc(C=C)c1

C-C: [CH]=C + C=Cc1c[c]ccc1; 5.020
C-H: [CH]=Cc1cccc(C=C)c1 + [H]; 4.809
C-H: C=[C]c1cccc(C=C)c1 + [H]; 4.472
C-H: C=Cc1[c]ccc(C=C)c1 + [H]; 4.877
C-H: C=Cc1c[c]cc(C=C)c1 + [H]; 4.882
C-H: C=Cc1[c]c(C=C)ccc1 + [H]; 4.847